Computed bonds broken and formed (gas phase, 298.15 K, bond dissociation enthalpies in kcal/mol, ±0.5 kcal/mol)

O=C(O)CCCCO + CCl -> C + O=C(O)CCCC(O)Cl
Broken: H-C in O=C(O)CCCCO 94.4, C-Cl in CCl 83.6
Formed: H-C in C 104.7, C-Cl in O=C(O)CCCC(O)Cl 82.8
ΔH = 178.0 - 187.5 = -9.5 kcal/mol

Cc1cnc(C)nn1 + S -> CS + Cc1cncnn1
Broken: C-C in Cc1cnc(C)nn1 104.6, S-H in S 90.9
Formed: C-S in CS 74.4, C-H in Cc1cncnn1 110.5
ΔH = 195.5 - 184.9 = 10.6 kcal/mol

O=CC=C=CCCl + N -> NCl + CC=C=CC=O
Broken: Cl-C in O=CC=C=CCCl 70.6, N-H in N 107.2
Formed: Cl-N in NCl 61.3, C-H in CC=C=CC=O 89.7
ΔH = 177.8 - 151.0 = 26.8 kcal/mol